Distorted molecules, calculated positions (Å) and forces (meV/Å, ±9). Atoms in the order of the SMILES, hydrogens last

**FC[C@@H]1N[C@@H]1C(F)F**

Energy above the relaxed shape: 1429 meV

14
positions, forces
F -0.830 -0.928 2.591 181 1372 -267
C -0.255 0.059 1.679 736 -9278 -2624
C -0.949 -0.313 0.342 7033 1041 -1361
N -0.256 -1.306 -0.514 1139 2210 1783
C -0.133 0.114 -1.006 -5388 -3473 2095
C 1.151 0.657 -1.027 4172 1297 2217
F 1.105 2.001 -0.652 64 -607 -335
F 1.667 0.621 -2.268 190 -5 -240
H 0.798 -0.326 1.664 -769 1248 -170
H -0.446 0.950 1.986 -993 5532 2102
H -1.940 -0.226 0.358 -3853 292 -345
H -0.882 -1.847 -1.030 -1219 -758 -1085
H -0.789 0.348 -1.821 -56 342 -309
H 1.886 0.147 -0.281 -1236 787 -1465

**O=C(CC1CC1)/N=C\c1cccs1**

Energy above the relaxed shape: 7683 meV

24
positions, forces
O -0.661 2.099 -1.259 2504 4581 -1012
C -1.409 1.319 -0.774 4109 1514 4029
C -1.497 1.034 0.639 -2178 -5154 4305
C -0.506 1.582 1.515 3213 5957 2229
C -0.111 1.218 2.903 -7848 -329 7823
C 0.903 1.031 2.095 4720 -3468 -8910
N -1.905 0.487 -1.501 -5845 -13455 -8757
C -1.593 -0.812 -2.025 2781 5244 2589
C -0.083 -1.172 -1.848 -8590 -4934 -3075
C 0.895 -0.527 -1.374 5886 -10625 -1920
C 2.031 -1.478 -1.292 1896 -1801 -1954
C 1.815 -2.832 -1.924 1302 5347 3064
S 0.244 -3.004 -2.269 -2934 2371 -497
H -1.368 -0.249 0.958 -381 3073 -1731
H -2.556 1.108 1.043 1058 465 -476
H -0.404 2.731 1.526 -315 -1781 -798
H 0.013 2.002 3.774 -710 -1432 -1947
H -0.780 0.318 3.254 1765 1458 -187
H 1.729 1.737 1.957 -330 -546 270
H 1.020 -0.016 1.495 279 2296 2011
H -2.165 -1.543 -2.659 -161 1614 820
H 0.922 0.296 -1.023 374 10550 4093
H 3.103 -1.165 -1.080 -1612 -344 -22
H 2.477 -3.637 -2.032 1018 -599 55

**C=C(C)CC(=O)CCF**

Energy above the relaxed shape: 949 meV

20
positions, forces
C 0.847 2.326 -0.025 -537 2238 4222
C -0.154 1.480 -0.139 -1065 -393 -2624
C -1.429 1.463 0.653 3671 -2431 2718
C -0.168 0.596 -1.415 -681 -1502 1065
C -0.299 -0.873 -0.982 -441 -2738 1006
O -1.241 -1.670 -1.170 1755 2570 -133
C 0.940 -1.463 -0.134 -2309 321 -2639
C 0.472 -2.430 0.864 524 -3 1548
F -0.284 -1.755 1.836 303 29 -29
H 0.800 3.033 0.926 285 -1311 -2135
H 1.734 2.370 -0.581 814 -138 -883
H -2.256 1.527 0.090 -2884 622 -2115
H -1.395 2.142 1.486 -137 501 80
H -1.474 0.431 1.123 -109 959 -359
H 0.772 0.652 -1.960 19 300 -47
H -1.026 0.766 -2.065 102 436 19
H 1.387 -0.643 0.328 1313 1139 648
H 1.545 -1.955 -0.904 307 190 343
H -0.175 -3.175 0.495 -570 -863 -740
H 1.339 -2.888 1.361 -361 77 53

**O=C(/C=C/CCl)OCCF**

Energy above the relaxed shape: 262 meV

18
positions, forces
O -0.078 -1.373 -0.611 20 -41 -15
C -0.107 -0.390 0.087 6 55 39
C -0.819 0.867 -0.226 -21 24 -4
C -1.535 0.973 -1.346 15 -23 15
C -2.272 2.206 -1.721 -15 -3 -8
Cl -4.031 1.867 -1.787 4 2 -5
O 0.516 -0.297 1.277 -25 -56 -20
C 1.237 -1.467 1.679 240 383 118
C 2.584 -1.545 1.018 1166 1552 764
F 3.473 -0.412 1.516 -1921 -2454 -1063
H -0.740 1.676 0.487 10 -20 -6
H -1.594 0.125 -2.018 -3 9 9
H -2.126 3.003 -0.999 1 4 11
H -1.995 2.553 -2.712 7 0 -3
H 1.349 -1.376 2.755 -16 -6 -1
H 0.659 -2.357 1.432 79 -22 -39
H 3.064 -2.489 1.277 226 293 119
H 2.499 -1.462 -0.062 227 302 90

**COC(=O)/N=C\C=C/c1ccccc1**

Energy above the relaxed shape: 9845 meV

25
positions, forces
C -1.189 -3.169 3.481 -5941 7255 6262
O -1.000 -1.780 3.003 3274 -3613 350
C 0.539 -1.859 2.756 -27703 36320 -3377
O 1.082 -2.648 2.806 25197 -36468 3042
N 0.762 -0.561 2.381 1907 1463 752
C 0.894 -0.254 1.179 -1728 3343 -3974
C 0.422 -1.144 -0.085 2761 2791 6712
C 0.289 -0.639 -1.257 -1112 2855 -1364
C 0.067 0.696 -1.864 1351 3775 2797
C 0.873 1.172 -2.932 -2214 -3545 -1131
C 0.670 2.466 -3.441 -2252 -1235 5531
C -0.080 3.384 -2.650 2811 -3843 -1912
C -0.592 3.024 -1.417 -1328 9242 -2336
C -0.570 1.839 -1.044 232 -10960 2923
H -1.223 -3.943 2.951 1075 -5674 -5644
H -2.440 -3.077 3.622 3119 -433 496
H -0.713 -3.425 4.463 -354 734 -848
H 1.115 0.977 0.875 -394 -3589 985
H 0.540 -2.123 0.278 -330 -1595 -907
H 0.161 -1.385 -1.888 -593 -3224 -3694
H 1.245 0.300 -3.635 -9 2062 1469
H 1.168 2.571 -4.285 1745 1756 -3936
H -0.074 4.265 -3.111 -726 3973 -932
H -1.110 3.877 -0.888 606 -1363 -196
H -1.074 1.564 -0.079 603 -28 -1069

**C#CC[C@H]1C=C[C@H](C(C)C)C=C1**

Energy above the relaxed shape: 279 meV

28
positions, forces
C -1.275 3.686 -3.085 16 32 -29
C -1.687 2.903 -2.267 -10 -25 24
C -2.151 1.925 -1.285 -5 17 -3
C -1.203 0.713 -1.164 -16 -22 24
C 0.153 1.139 -0.691 10 17 -23
C 0.751 0.649 0.396 12 9 11
C 0.165 -0.417 1.274 23 -45 -127
C 1.076 -1.662 1.393 552 369 842
C 1.446 -2.277 0.091 -4113 -908 -2136
C 2.377 -1.338 2.115 -12 166 427
C -1.209 -0.806 0.821 -32 4 -55
C -1.812 -0.319 -0.264 5 -10 14
H -0.920 4.384 -3.802 -8 -6 4
H -2.240 2.402 -0.308 -5 -4 -2
H -3.146 1.578 -1.568 12 -1 1
H -1.109 0.293 -2.172 5 -4 -5
H 0.644 1.911 -1.272 -4 -14 12
H 1.724 1.036 0.674 -3 -1 -3
H 0.082 -0.012 2.290 20 -24 9
H 0.522 -2.382 2.006 38 -36 -104
H 1.924 -3.222 0.160 766 -642 292
H 0.429 -2.538 -0.487 1953 479 1054
H 1.933 -1.626 -0.593 765 610 -275
H 2.190 -0.868 3.081 57 27 52
H 2.954 -2.247 2.289 -19 14 -9
H 2.999 -0.664 1.525 -20 -2 -11
H -1.721 -1.551 1.420 -5 -5 11
H -2.806 -0.667 -0.524 16 4 4